Distorted molecules, calculated positions (Å), relaxed positions (Å), forces (kcal/mol/Å, ±0.2) and work on the way back, half of force times distance (kcal/mol). Atoms in the order of the SMILES, hydrogens last

# FCC1=C[C@H]1c1ccco1

atom	x (Å)	y (Å)	z (Å)	x0 (Å)	y0 (Å)	z0 (Å)	Fx (kcal/mol/Å)	Fy (kcal/mol/Å)	Fz (kcal/mol/Å)	work (kcal/mol)
F1	0.420	-1.229	-3.581	0.499	-1.243	-3.583	6.5	1.2	14.2	0.2
C2	0.026	-0.203	-2.708	-0.003	-0.249	-2.766	-22.1	0.7	-64.9	2.2
C3	-0.564	-0.708	-1.524	-0.547	-0.814	-1.525	-8.2	-128.1	86.2	6.7
C4	-0.723	-1.848	-0.726	-0.789	-1.806	-0.732	-2.5	204.4	-76.1	4.6
C5	-1.119	-0.473	-0.175	-1.114	-0.443	-0.182	31.6	6.2	27.8	0.1
C6	-0.216	0.177	0.880	-0.261	0.187	0.841	-45.7	-24.8	-48.9	1.9
C7	-0.558	1.026	1.906	-0.526	1.024	1.877	28.3	-48.7	-57.0	1.3
C8	0.721	1.210	2.426	0.730	1.291	2.514	-102.9	183.7	211.0	16.3
C9	1.616	0.596	1.870	1.657	0.597	1.814	210.9	-112.2	-122.7	7.7
O10	1.152	-0.101	0.774	1.073	-0.083	0.787	-62.2	12.2	19.9	2.7
H11	0.849	0.457	-2.563	0.805	0.446	-2.532	14.7	10.1	6.4	-0.3
H12	-0.760	0.290	-3.297	-0.778	0.285	-3.317	5.7	10.8	6.3	-0.1
H13	-0.747	-2.811	-0.528	-0.738	-2.855	-0.516	2.7	-96.4	15.8	2.2
H14	-2.155	-0.177	-0.055	-2.152	-0.130	-0.110	-3.3	0.0	0.4	0.0
H15	-1.510	1.400	2.171	-1.496	1.401	2.153	-11.5	5.0	4.8	-0.1
H16	0.912	1.923	3.328	0.915	1.910	3.373	-5.0	-34.0	-39.0	-0.7
H17	2.740	0.517	1.875	2.721	0.482	1.906	-37.0	9.8	15.7	0.4

Sum of the work: 45.0 kcal/mol. Energy above the relaxed shape: 44.3 kcal/mol

# N#CCC(=O)/C=C(\O)[C@H]1CO1

atom	x (Å)	y (Å)	z (Å)	x0 (Å)	y0 (Å)	z0 (Å)	Fx (kcal/mol/Å)	Fy (kcal/mol/Å)	Fz (kcal/mol/Å)	work (kcal/mol)
N1	-0.863	2.536	2.537	-0.822	2.450	2.574	-100.6	-23.5	221.3	3.0
C2	-0.425	2.629	1.551	-0.371	2.602	1.521	113.6	29.9	-245.4	6.3
C3	0.247	2.808	0.226	0.204	2.767	0.190	-99.1	-59.7	-16.2	3.6
C4	0.532	1.462	-0.514	0.554	1.461	-0.513	-55.8	-9.7	95.1	-0.6
O5	1.364	1.428	-1.335	1.402	1.521	-1.411	90.8	33.0	-94.8	6.9
C6	-0.099	0.216	-0.153	-0.125	0.252	-0.152	-23.7	69.5	23.7	1.6
C7	0.124	-0.851	-0.866	0.167	-0.898	-0.821	40.3	-95.4	-19.4	2.7
O8	1.073	-0.974	-1.799	1.050	-0.975	-1.801	-7.5	23.8	-8.0	0.1
C9	-0.461	-2.215	-0.539	-0.469	-2.199	-0.514	-1.2	36.5	-44.4	-0.3
C10	-0.359	-2.790	0.761	-0.365	-2.764	0.837	17.3	58.5	71.2	3.4
O11	-1.562	-2.113	0.336	-1.572	-2.161	0.377	-6.1	-24.3	-1.5	0.6
H12	-0.446	3.321	-0.491	-0.508	3.300	-0.441	12.6	-2.1	19.5	0.1
H13	1.105	3.323	0.320	1.107	3.372	0.246	67.3	41.0	6.5	0.8
H14	-0.777	0.211	0.644	-0.869	0.234	0.627	-23.6	-6.4	19.1	0.8
H15	1.429	-0.031	-1.906	1.415	-0.058	-1.910	-4.4	-22.1	1.9	0.3
H16	-0.541	-2.851	-1.433	-0.564	-2.866	-1.361	-3.7	4.3	11.6	0.4
H17	0.135	-2.177	1.607	0.166	-2.200	1.593	-10.8	-25.9	-36.7	0.4
H18	-0.411	-3.819	0.968	-0.404	-3.838	0.961	-5.6	-27.4	-3.7	0.3

Sum of the work: 30.6 kcal/mol. Energy above the relaxed shape: 29.7 kcal/mol

# COC(=O)/C=C/P

atom	x (Å)	y (Å)	z (Å)	x0 (Å)	y0 (Å)	z0 (Å)	Fx (kcal/mol/Å)	Fy (kcal/mol/Å)	Fz (kcal/mol/Å)	work (kcal/mol)
C1	-1.701	1.732	1.631	-1.701	1.732	1.631	-7.3	-10.9	5.6	0.0
O2	-0.697	1.425	0.659	-0.697	1.425	0.659	5.7	201.8	16.9	0.0
C3	-0.368	0.370	0.237	-0.568	0.114	0.395	-221.0	-290.7	172.4	72.9
O4	-1.235	-0.742	0.922	-1.235	-0.742	0.922	85.2	95.3	-68.8	0.0
C5	0.495	-0.117	-0.608	0.495	-0.117	-0.608	109.6	24.3	-99.3	0.0
C6	0.790	-1.361	-0.995	0.790	-1.361	-0.995	-2.8	-14.6	1.9	0.0
P7	1.953	-1.811	-2.307	1.953	-1.811	-2.307	-1.2	3.4	2.2	0.0
H8	-1.690	2.812	1.728	-1.690	2.812	1.728	3.6	0.0	-3.4	0.0
H9	-2.674	1.385	1.292	-2.674	1.385	1.292	4.0	-3.3	-2.2	0.0
H10	-1.465	1.257	2.579	-1.465	1.257	2.579	2.1	-3.1	-4.1	0.0
H11	1.010	0.753	-0.991	1.010	0.753	-0.991	23.6	-3.6	-21.9	0.0
H12	0.212	-2.169	-0.556	0.212	-2.169	-0.556	-0.5	1.8	1.2	0.0
H13	2.770	-0.664	-2.230	2.770	-0.664	-2.230	0.1	0.0	-0.6	0.0
H14	2.803	-2.617	-1.519	2.803	-2.617	-1.519	-0.9	-0.4	0.2	0.0

Sum of the work: 72.9 kcal/mol. Energy above the relaxed shape: 90.3 kcal/mol

# C=C(/C=C\c1ccncc1)OC

atom	x (Å)	y (Å)	z (Å)	x0 (Å)	y0 (Å)	z0 (Å)	Fx (kcal/mol/Å)	Fy (kcal/mol/Å)	Fz (kcal/mol/Å)	work (kcal/mol)
C1	1.864	-1.187	-2.387	1.873	-1.194	-2.387	-20.4	-24.0	13.6	0.0
C2	0.911	-0.830	-1.502	0.946	-0.807	-1.493	31.8	26.0	-16.3	0.8
C3	0.085	-1.806	-0.871	0.082	-1.789	-0.839	-16.6	10.6	24.4	0.5
C4	-0.741	-1.606	0.171	-0.766	-1.633	0.192	-27.1	-33.6	9.1	0.9
C5	-0.999	-0.454	1.057	-0.996	-0.462	1.054	8.3	-17.7	-22.0	0.1
C6	0.025	0.268	1.620	0.039	0.262	1.645	25.6	15.6	22.3	0.4
C7	-0.259	1.309	2.488	-0.271	1.317	2.491	-66.3	-18.2	-26.4	0.3
N8	-1.543	1.715	2.750	-1.518	1.699	2.787	47.8	-1.2	7.8	0.8
C9	-2.491	0.984	2.208	-2.504	0.993	2.230	-20.4	12.3	11.7	0.3
C10	-2.285	-0.107	1.400	-2.298	-0.087	1.382	-22.3	-10.6	-18.2	0.2
O11	0.691	0.459	-1.115	0.694	0.472	-1.135	8.4	13.2	-15.0	0.2
C12	1.492	1.488	-1.781	1.488	1.469	-1.748	-4.0	-38.8	21.8	0.7
H13	2.504	-0.523	-2.869	2.528	-0.505	-2.894	18.8	23.5	-13.6	0.6
H14	2.002	-2.232	-2.609	1.974	-2.244	-2.606	-2.6	-2.0	-0.3	0.0
H15	0.122	-2.784	-1.290	0.123	-2.769	-1.297	0.4	-12.0	-6.6	-0.1
H16	-1.373	-2.498	0.432	-1.373	-2.497	0.442	15.1	20.6	-4.8	0.0
H17	1.073	0.035	1.456	1.069	0.004	1.453	-5.8	-3.3	-4.1	0.1
H18	0.499	1.843	2.930	0.522	1.886	2.959	35.5	27.9	23.2	1.3
H19	-3.485	1.319	2.478	-3.511	1.304	2.478	-4.2	-4.7	-5.6	0.1
H20	-3.145	-0.613	0.948	-3.143	-0.621	0.972	8.8	1.4	7.0	0.1
H21	1.126	2.414	-1.414	1.138	2.417	-1.351	-4.0	15.0	10.7	0.3
H22	1.343	1.449	-2.836	1.362	1.454	-2.832	-2.6	-3.5	-19.1	-0.1
H23	2.551	1.333	-1.550	2.543	1.332	-1.506	-4.1	3.4	0.4	0.0

Sum of the work: 7.7 kcal/mol. Energy above the relaxed shape: 7.6 kcal/mol

# C#CCC(=O)CC(=O)CO

atom	x (Å)	y (Å)	z (Å)	x0 (Å)	y0 (Å)	z0 (Å)	Fx (kcal/mol/Å)	Fy (kcal/mol/Å)	Fz (kcal/mol/Å)	work (kcal/mol)
C1	-0.350	-1.837	-1.804	-0.341	-1.840	-1.791	-9.9	-34.0	4.0	0.0
C2	-0.018	-0.696	-1.901	-0.009	-0.686	-1.895	14.0	45.8	-3.1	0.3
C3	0.397	0.722	-1.989	0.377	0.718	-1.980	-28.9	-11.3	10.7	0.4
C4	-0.292	1.649	-0.964	-0.312	1.617	-0.959	9.3	-99.6	20.2	1.6
O5	-0.492	2.775	-1.193	-0.482	2.788	-1.192	-12.0	68.8	-9.6	0.4
C6	-0.731	0.935	0.361	-0.761	0.991	0.345	-47.5	54.4	-21.9	2.4
C7	0.345	0.196	1.028	0.338	0.214	1.026	-14.5	6.1	9.5	0.1
O8	1.503	0.459	0.839	1.511	0.461	0.847	23.9	-0.8	-1.4	0.1
C9	-0.075	-0.864	1.982	-0.071	-0.883	1.975	13.7	-26.2	-17.1	0.3
O10	1.023	-1.450	2.585	1.031	-1.451	2.615	-4.5	-14.3	19.9	0.3
H11	-0.633	-2.861	-1.716	-0.619	-2.862	-1.719	0.9	3.9	-1.0	0.0
H12	1.436	0.806	-1.799	1.449	0.811	-1.793	25.7	0.7	2.7	0.2
H13	0.176	1.134	-2.951	0.174	1.127	-2.968	-0.5	3.4	-14.6	0.1
H14	-1.102	1.823	0.971	-1.088	1.791	1.011	12.5	-29.3	-5.5	0.4
H15	-1.636	0.308	0.152	-1.613	0.334	0.158	19.5	9.1	3.6	0.4
H16	-0.595	-1.618	1.385	-0.619	-1.630	1.389	-4.5	-0.8	-3.9	0.1
H17	-0.776	-0.527	2.705	-0.771	-0.467	2.707	-14.3	15.1	15.5	0.4
H18	1.791	-1.033	2.218	1.809	-1.031	2.225	17.0	9.1	-7.7	0.1

Sum of the work: 7.5 kcal/mol. Energy above the relaxed shape: 7.5 kcal/mol

# O=C1NC(=O)[C@@H](CCO)[C@H]1O

atom	x (Å)	y (Å)	z (Å)	x0 (Å)	y0 (Å)	z0 (Å)	Fx (kcal/mol/Å)	Fy (kcal/mol/Å)	Fz (kcal/mol/Å)	work (kcal/mol)
O1	-1.699	-0.592	-2.198	-1.742	-0.654	-2.251	-136.4	18.3	-86.1	4.6
C2	-0.852	-0.818	-1.483	-0.811	-0.812	-1.510	128.0	-0.4	32.6	2.2
N3	0.520	-0.493	-1.885	0.521	-0.582	-1.834	-79.1	-49.8	170.9	6.5
C4	1.229	-0.560	-0.714	1.388	-0.625	-0.758	207.4	16.3	-62.7	17.3
O5	2.578	-0.348	-0.882	2.575	-0.421	-0.820	-148.7	-23.0	44.9	2.5
C6	0.481	-0.869	0.652	0.563	-0.904	0.486	12.9	-90.0	-156.1	15.1
C7	0.575	0.356	1.351	0.562	0.324	1.405	-31.4	-61.0	182.1	6.1
C8	0.165	1.554	0.805	0.267	1.644	0.726	95.9	187.3	-94.1	17.0
O9	-1.052	1.569	0.188	-1.047	1.584	0.167	-59.9	-7.1	-33.0	0.1
C10	-0.887	-1.366	-0.064	-0.819	-1.327	-0.068	10.0	68.4	45.4	1.6
O11	-2.040	-0.908	0.638	-1.941	-0.963	0.669	-19.4	-376.9	27.3	9.8
H12	0.841	-0.307	-2.755	0.819	-0.321	-2.760	29.4	17.3	-67.2	-0.3
H13	0.979	-1.829	1.011	1.030	-1.724	1.027	-10.3	42.4	6.9	2.0
H14	1.512	0.326	1.933	1.550	0.403	1.860	-3.0	19.4	-17.3	1.3
H15	-0.169	0.204	2.206	-0.160	0.154	2.204	14.6	-1.2	-7.6	0.1
H16	0.292	2.530	1.367	0.325	2.450	1.460	-8.0	-37.9	18.2	2.2
H17	1.057	1.869	0.055	1.001	1.842	-0.059	-41.1	-19.9	11.0	0.8
H18	-1.291	2.339	-0.390	-1.203	2.354	-0.381	24.3	-25.5	26.5	1.0
H19	-0.800	-2.394	-0.091	-0.841	-2.416	-0.145	-9.2	-49.5	-0.9	0.8
H20	-1.931	-0.131	0.520	-2.035	-0.007	0.578	23.9	373.0	-40.9	20.7

Sum of the work: 111.5 kcal/mol. Energy above the relaxed shape: 113.3 kcal/mol